Isomers of C11H21BF2N4O3 (computed, isolated molecules, 298.15 K, machine-learned potential, ±0.013 eV)

{"isomer": "N[C@@H]1C[C@@H](C[C@]2(B(O)OC(F)F)NC[C@H]3CCO[C@H]32)NN1", "relative_enthalpy_ev": 0.000}
{"isomer": "N[C@@H]1C[C@@H](C[C@@]2(B(O)OC(F)F)NC[C@@H]3CCO[C@@H]32)NN1", "relative_enthalpy_ev": 0.132}